**Conformers (computed, isolated molecules, atoms numbered as in the SMILES, hydrogens last, ±0.1 kcal/mol)**

**Cc1cccc(/C=C\c2nnc(NO)nc2C=O)c1[N+](=O)[O-]**

conformer: shape | energy above the lowest (kcal/mol)
- 1: C5-C6-C7-C8 124°; C7-C8-C9-N10 -40°; N11-C12-N13-O14 -147°; C12-N13-O14-H32 -105°; N15-C16-C17-O18 -177° | 0.00
- 2: C5-C6-C7-C8 124°; C7-C8-C9-N10 -39°; N11-C12-N13-O14 148°; C12-N13-O14-H32 105°; N15-C16-C17-O18 -176° | 0.23
- 3: C5-C6-C7-C8 125°; C7-C8-C9-N10 -40°; N11-C12-N13-O14 -34°; C12-N13-O14-H32 94°; N15-C16-C17-O18 -174° | 0.66
- 4: C5-C6-C7-C8 -68°; C7-C8-C9-N10 -35°; N11-C12-N13-O14 18°; C12-N13-O14-H32 -17°; N15-C16-C17-O18 176°; hydrogen bond O14-H···N11 1.97 Å | 1.74

**CC(=O)N/C=C\[C@H](C=O)c1ccccc1**

- 1: C1-C2-N4-C5 -176°; C2-N4-C5-C6 -177°; C5-C6-C7-C8 -67°; C6-C7-C8-O9 94°; C6-C7-C10-C11 50°; hydrogen bond N4-H···O9 2.06 Å | 0.00
- 2: C1-C2-N4-C5 -173°; C2-N4-C5-C6 -177°; C5-C6-C7-C8 -68°; C6-C7-C8-O9 94°; C6-C7-C10-C11 -132°; hydrogen bond N4-H···O9 2.06 Å | 0.04
- 3: C1-C2-N4-C5 178°; C2-N4-C5-C6 180°; C5-C6-C7-C8 172°; C6-C7-C8-O9 -3°; C6-C7-C10-C11 49° | 1.73
- 4: C1-C2-N4-C5 174°; C2-N4-C5-C6 -178°; C5-C6-C7-C8 171°; C6-C7-C8-O9 126°; C6-C7-C10-C11 40° | 2.74

**O=[N+]([O-])COc1cccc(Cc2ccccc2)c1**

- 1: O1-N2-C4-O5 10°; N2-C4-O5-C6 77°; C4-O5-C6-C7 172°; C9-C10-C11-C12 -135°; C10-C11-C12-C13 -104° | 0.00
- 2: O1-N2-C4-O5 170°; N2-C4-O5-C6 -77°; C4-O5-C6-C7 7°; C9-C10-C11-C12 54°; C10-C11-C12-C13 62° | 0.76
- 3: O1-N2-C4-O5 170°; N2-C4-O5-C6 -77°; C4-O5-C6-C7 6°; C9-C10-C11-C12 47°; C10-C11-C12-C13 -116° | 0.79
- 4: O1-N2-C4-O5 165°; N2-C4-O5-C6 -75°; C4-O5-C6-C7 -173°; C9-C10-C11-C12 -96°; C10-C11-C12-C13 -86° | 0.87

**C#CC[C@H](C=O)CCc1ccccc1**

- 1: C2-C3-C4-C5 -177°; C3-C4-C5-O6 9°; C3-C4-C7-C8 53°; C4-C7-C8-C9 60°; C7-C8-C9-C10 63° | 0.00
- 2: C2-C3-C4-C5 178°; C3-C4-C5-O6 -2°; C3-C4-C7-C8 55°; C4-C7-C8-C9 177°; C7-C8-C9-C10 -95° | 0.09
- 3: C2-C3-C4-C5 77°; C3-C4-C5-O6 9°; C3-C4-C7-C8 -60°; C4-C7-C8-C9 -59°; C7-C8-C9-C10 -67° | 0.31
- 4: C2-C3-C4-C5 66°; C3-C4-C5-O6 -128°; C3-C4-C7-C8 -165°; C4-C7-C8-C9 59°; C7-C8-C9-C10 69° | 0.58
- 5: C2-C3-C4-C5 -60°; C3-C4-C5-O6 -114°; C3-C4-C7-C8 -172°; C4-C7-C8-C9 56°; C7-C8-C9-C10 -108° | 0.63

**C[S@](=O)C[C@H](O)[C@H](O)C1CC1**

- 1: C1-S2-C4-C5 -178°; S2-C4-C5-O6 61°; C4-C5-O6-H18 -98°; C4-C5-C7-O8 79°; C5-C7-O8-H20 -80°; hydrogen bond O6-H···O8 2.09 Å; hydrogen bond O8-H···O3 1.86 Å | 0.00
- 2: C1-S2-C4-C5 178°; S2-C4-C5-O6 49°; C4-C5-O6-H18 -102°; C4-C5-C7-O8 77°; C5-C7-O8-H20 -61°; hydrogen bond O6-H···O8 2.15 Å; hydrogen bond O8-H···O3 1.78 Å | 0.65
- 3: C1-S2-C4-C5 -174°; S2-C4-C5-O6 75°; C4-C5-O6-H18 -171°; C4-C5-C7-O8 -51°; C5-C7-O8-H20 83°; hydrogen bond O8-H···O3 1.91 Å | 1.32
- 4: C1-S2-C4-C5 165°; S2-C4-C5-O6 -71°; C4-C5-O6-H18 48°; C4-C5-C7-O8 -54°; C5-C7-O8-H20 -161°; hydrogen bond O6-H···O3 1.92 Å | 1.46
- 5: C1-S2-C4-C5 -173°; S2-C4-C5-O6 74°; C4-C5-O6-H18 176°; C4-C5-C7-O8 -50°; C5-C7-O8-H20 84°; hydrogen bond O8-H···O3 1.89 Å | 2.10

**C[S@](=O)C[C@H](O)[C@@H](O)C1CC1**

- 1: C1-S2-C4-C5 164°; S2-C4-C5-O6 -71°; C4-C5-O6-H18 48°; C4-C5-C7-O8 62°; C5-C7-O8-H20 51°; hydrogen bond O6-H···O3 1.89 Å | 0.00
- 2: C1-S2-C4-C5 180°; S2-C4-C5-O6 61°; C4-C5-O6-H18 -101°; C4-C5-C7-O8 83°; C5-C7-O8-H20 -81°; hydrogen bond O6-H···O8 2.06 Å; hydrogen bond O8-H···O3 1.82 Å | 0.26
- 3: C1-S2-C4-C5 179°; S2-C4-C5-O6 59°; C4-C5-O6-H18 -103°; C4-C5-C7-O8 86°; C5-C7-O8-H20 -82°; hydrogen bond O6-H···O8 2.00 Å; hydrogen bond O8-H···O3 1.85 Å | 1.32
- 4: C1-S2-C4-C5 -91°; S2-C4-C5-O6 63°; C4-C5-O6-H18 -171°; C4-C5-C7-O8 177°; C5-C7-O8-H20 175°; hydrogen bond O6-H···O8 2.16 Å | 2.50
- 5: C1-S2-C4-C5 61°; S2-C4-C5-O6 -92°; C4-C5-O6-H18 -169°; C4-C5-C7-O8 172°; C5-C7-O8-H20 167°; hydrogen bond O6-H···O8 2.12 Å | 2.70